Proton affinities, calculated (isolated molecules, 298.15 K, from a machine-learned potential, ±0.018 eV):

C#CN1CC1

ion formed	atom	proton affinity (eV)
C#C[NH+]1CC1	N	8.912

C=C=CS(C)(=O)=O

ion formed	atom	proton affinity (eV)
C=C=CS(C)(=O)=[OH+]	O	8.451